**Geometry and vibrations, computed (gas phase, Å, at the energy minimum)**

C=C(C)[C@@H]1CCC=C[C@H]1C(C)(C)C, C13H22

Vibrational wavenumbers, cm⁻¹: 57, 64, 88, 151, 179, 187, 199, 228, 264, 275, 302, 315, 317, 340, 361, 387, 408, 433, 468, 480, 537, 564, 605, 703, 728, 755, 793, 849, 860, 900, 916, 943, 946, 952, 957, 960, 981, 1001, 1013, 1035, 1036, 1049, 1062, 1075, 1092, 1133, 1176, 1208, 1220, 1249, 1257, 1263, 1281, 1313, 1345, 1353, 1375, 1384, 1400, 1400, 1404, 1413, 1428, 1438, 1452, 1480, 1487, 1487, 1492, 1495, 1500, 1502, 1512, 1517, 1527, 1698, 1700, 2997, 3021, 3023, 3024, 3026, 3029, 3040, 3052, 3068, 3085, 3094, 3095, 3100, 3102, 3107, 3111, 3114, 3124, 3142, 3151, 3175, 3230
Zero-point energy: 201.0 kcal/mol
Entropy at 298.15 K (vibrations below 60 cm^-1 counted as 60): 482.6 J/(mol K)
Rotational constants (GHz): 1.073, 0.652, 0.540

35
C=C(C)[C@@H]1CCC=C[C@H]1C(C)(C)C
C 1.965 0.679 1.950
C 2.003 0.582 0.619
C 3.299 0.707 -0.132
C 0.777 0.375 -0.247
C 0.322 1.730 -0.823
C -0.255 2.639 0.249
C -1.276 1.909 1.065
C -1.334 0.577 1.134
C -0.375 -0.370 0.463
C -1.086 -1.433 -0.428
C -0.099 -2.553 -0.764
C -1.637 -0.837 -1.722
C -2.246 -2.064 0.347
H 2.870 0.853 2.517
H 1.041 0.598 2.505
H 3.522 -0.222 -0.662
H 4.126 0.929 0.539
H 3.246 1.496 -0.884
H 1.104 -0.230 -1.096
H 1.162 2.217 -1.321
H -0.440 1.554 -1.582
H 0.541 3.002 0.907
H -0.703 3.522 -0.209
H -1.983 2.497 1.638
H -2.094 0.130 1.763
H 0.079 -0.961 1.268
H -0.596 -3.322 -1.357
H 0.755 -2.196 -1.339
H 0.279 -3.021 0.147
H -2.310 -0.005 -1.515
H -0.839 -0.482 -2.375
H -2.196 -1.597 -2.269
H -2.632 -2.923 -0.203
H -1.920 -2.412 1.329
H -3.069 -1.364 0.486

CC(C)c1cccc(C(N)=O)c1C(F)(F)F, C11H12F3NO

Vibrational wavenumbers, cm⁻¹: 25, 39, 75, 88, 130, 147, 157, 175, 232, 249, 258, 270, 289, 315, 325, 333, 367, 410, 464, 483, 514, 556, 577, 605, 613, 622, 663, 719, 777, 780, 798, 830, 849, 934, 938, 944, 978, 1003, 1055, 1078, 1107, 1136, 1144, 1162, 1175, 1187, 1202, 1227, 1282, 1315, 1326, 1350, 1380, 1400, 1404, 1424, 1489, 1493, 1500, 1508, 1513, 1519, 1625, 1636, 1640, 1771, 3034, 3040, 3105, 3111, 3122, 3123, 3141, 3187, 3197, 3209, 3594, 3733
Zero-point energy: 136.1 kcal/mol
Entropy at 298.15 K (vibrations below 60 cm^-1 counted as 60): 516.1 J/(mol K)
Rotational constants (GHz): 0.787, 0.457, 0.344

28
CC(C)c1cccc(C(N)=O)c1C(F)(F)F
C -1.090 0.630 2.846
C -0.426 1.175 1.582
C -1.073 2.490 1.151
C -0.473 0.160 0.454
C -1.711 -0.388 0.112
C -1.839 -1.327 -0.898
C -0.712 -1.760 -1.580
C 0.539 -1.239 -1.264
C 1.710 -1.878 -1.966
N 1.823 -1.559 -3.284
O 2.419 -2.692 -1.415
C 0.654 -0.257 -0.271
C 1.987 0.394 0.008
F 1.887 1.736 -0.026
F 2.920 0.077 -0.891
F 2.472 0.070 1.212
H -2.161 0.478 2.708
H -0.649 -0.320 3.145
H -0.961 1.340 3.662
H 0.610 1.379 1.836
H -2.124 2.340 0.900
H -0.571 2.907 0.279
H -1.020 3.218 1.960
H -2.593 -0.069 0.651
H -2.810 -1.732 -1.143
H -0.789 -2.517 -2.347
H 2.630 -1.903 -3.772
H 1.349 -0.754 -3.648

CSCC(C)(C)Cc1ccccc1, C12H18S

Vibrational wavenumbers, cm⁻¹: 24, 46, 79, 94, 132, 152, 185, 228, 242, 253, 283, 285, 309, 357, 380, 415, 432, 460, 506, 609, 629, 715, 732, 743, 778, 808, 835, 866, 876, 908, 936, 946, 961, 976, 990, 993, 1003, 1007, 1019, 1036, 1052, 1094, 1130, 1167, 1174, 1200, 1217, 1238, 1273, 1292, 1317, 1344, 1358, 1362, 1368, 1403, 1422, 1474, 1477, 1483, 1487, 1491, 1492, 1498, 1509, 1516, 1533, 1630, 1654, 3023, 3026, 3028, 3034, 3038, 3076, 3085, 3099, 3105, 3111, 3113, 3121, 3145, 3167, 3170, 3183, 3193, 3205
Zero-point energy: 169.8 kcal/mol
Entropy at 298.15 K (vibrations below 60 cm^-1 counted as 60): 491.1 J/(mol K)
Rotational constants (GHz): 1.006, 0.496, 0.374

31
CSCC(C)(C)Cc1ccccc1
C 0.484 2.292 2.865
S 1.377 0.881 2.196
C 1.030 1.183 0.443
C 1.453 0.029 -0.470
C 2.944 -0.259 -0.308
C 1.186 0.468 -1.909
C 0.675 -1.267 -0.149
C -0.822 -1.171 -0.276
C -1.606 -0.754 0.801
C -2.987 -0.647 0.679
C -3.610 -0.962 -0.523
C -2.842 -1.389 -1.601
C -1.461 -1.493 -1.474
H 0.595 2.264 3.946
H 0.898 3.225 2.490
H -0.574 2.232 2.612
H -0.042 1.362 0.339
H 1.558 2.091 0.141
H 3.531 0.643 -0.491
H 3.261 -1.022 -1.021
H 3.177 -0.613 0.696
H 1.783 1.347 -2.153
H 1.455 -0.327 -2.607
H 0.135 0.714 -2.064
H 0.929 -1.578 0.865
H 1.043 -2.042 -0.825
H -1.123 -0.518 1.742
H -3.577 -0.326 1.526
H -4.684 -0.883 -0.617
H -3.318 -1.647 -2.537
H -0.870 -1.835 -2.315

C(=C/[C@@H]1C[C@@H]2OCCC[C@@H]12)/c1cncnn1, C12H15N3O

Vibrational wavenumbers, cm⁻¹: 18, 35, 67, 100, 148, 177, 217, 260, 282, 338, 346, 379, 392, 421, 450, 497, 538, 555, 590, 620, 644, 724, 749, 789, 818, 822, 857, 870, 891, 912, 933, 953, 991, 995, 998, 1016, 1040, 1062, 1075, 1078, 1093, 1121, 1146, 1167, 1173, 1188, 1194, 1210, 1222, 1231, 1239, 1260, 1272, 1284, 1303, 1324, 1338, 1347, 1372, 1397, 1413, 1422, 1423, 1442, 1475, 1483, 1498, 1502, 1510, 1540, 1609, 1684, 2957, 2987, 3016, 3035, 3044, 3066, 3082, 3097, 3101, 3113, 3136, 3141, 3165, 3170, 3211
Zero-point energy: 162.8 kcal/mol
Entropy at 298.15 K (vibrations below 60 cm^-1 counted as 60): 477.8 J/(mol K)
Rotational constants (GHz): 1.203, 0.280, 0.245

31
C(=C/[C@@H]1C[C@@H]2OCCC[C@@H]12)/c1cncnn1
C 0.183 2.487 1.082
C 0.823 1.352 1.405
C 0.374 -0.044 1.175
C 1.051 -1.193 1.996
C 0.846 -2.040 0.740
O 1.687 -3.068 0.294
C 1.228 -3.391 -1.024
C 1.163 -2.197 -1.990
C 0.336 -1.006 -1.462
C 0.910 -0.777 -0.088
C -1.118 2.616 0.428
C -1.795 3.848 0.449
N -2.971 4.003 -0.125
C -3.446 2.897 -0.715
N -2.848 1.715 -0.785
N -1.655 1.572 -0.210
H 0.654 3.429 1.336
H 1.794 1.464 1.877
H -0.710 -0.126 1.213
H 0.587 -1.513 2.926
H 2.107 -0.970 2.155
H -0.193 -2.402 0.742
H 1.917 -4.142 -1.406
H 0.232 -3.845 -0.943
H 2.182 -1.854 -2.184
H 0.760 -2.563 -2.936
H -0.723 -1.264 -1.391
H 0.422 -0.149 -2.131
H 1.970 -0.513 -0.175
H -1.358 4.709 0.942
H -4.412 2.965 -1.194

C(=C/[C@@H]1C[C@H]2OCCC[C@@H]12)/c1cncnn1, C12H15N3O

Vibrational wavenumbers, cm⁻¹: 28, 42, 55, 106, 134, 184, 187, 258, 274, 327, 344, 379, 382, 397, 453, 498, 542, 577, 626, 644, 674, 741, 752, 789, 814, 835, 854, 864, 891, 931, 933, 945, 972, 995, 998, 1008, 1014, 1042, 1076, 1081, 1082, 1100, 1121, 1153, 1161, 1173, 1201, 1225, 1242, 1247, 1253, 1261, 1273, 1281, 1291, 1320, 1336, 1356, 1371, 1383, 1397, 1410, 1413, 1423, 1473, 1478, 1479, 1491, 1508, 1541, 1608, 1685, 2975, 3018, 3019, 3046, 3047, 3061, 3084, 3097, 3108, 3122, 3130, 3141, 3162, 3168, 3211
Zero-point energy: 162.6 kcal/mol
Entropy at 298.15 K (vibrations below 60 cm^-1 counted as 60): 479.3 J/(mol K)
Rotational constants (GHz): 1.048, 0.337, 0.282

31
C(=C/[C@@H]1C[C@H]2OCCC[C@@H]12)/c1cncnn1
C -1.734 0.232 -1.944
C -0.888 1.180 -1.508
C -0.121 1.219 -0.241
C 0.264 2.598 0.351
C 1.616 1.999 0.753
O 1.484 1.466 2.056
C 2.302 0.321 2.257
C 1.824 -0.835 1.397
C 1.953 -0.467 -0.078
C 1.408 0.923 -0.337
C -2.120 -0.999 -1.255
C -3.307 -1.662 -1.616
N -3.694 -2.768 -1.015
C -2.868 -3.187 -0.046
N -1.728 -2.621 0.325
N -1.338 -1.510 -0.301
H -2.225 0.387 -2.897
H -0.732 2.026 -2.173
H -0.567 0.583 0.518
H -0.342 2.995 1.161
H 0.380 3.345 -0.434
H 2.515 2.620 0.689
H 2.233 0.089 3.317
H 3.347 0.566 2.025
H 0.784 -1.053 1.644
H 2.409 -1.729 1.619
H 3.012 -0.482 -0.355
H 1.440 -1.196 -0.706
H 1.772 1.317 -1.289
H -3.937 -1.272 -2.408
H -3.143 -4.084 0.490

C(=C/[C@@H]1C[C@H]2OCCC[C@H]12)/c1cncnn1, C12H15N3O

Vibrational wavenumbers, cm⁻¹: 13, 56, 74, 103, 146, 175, 224, 266, 280, 339, 346, 378, 384, 421, 452, 509, 541, 546, 602, 644, 687, 718, 775, 789, 794, 826, 850, 885, 901, 912, 932, 936, 986, 992, 996, 1015, 1024, 1041, 1060, 1076, 1079, 1128, 1138, 1160, 1170, 1190, 1192, 1210, 1217, 1223, 1247, 1263, 1267, 1279, 1305, 1320, 1334, 1340, 1373, 1397, 1412, 1417, 1424, 1444, 1470, 1483, 1498, 1504, 1510, 1540, 1609, 1680, 2942, 2983, 3028, 3037, 3045, 3072, 3085, 3096, 3115, 3116, 3136, 3139, 3165, 3170, 3211
Zero-point energy: 162.8 kcal/mol
Entropy at 298.15 K (vibrations below 60 cm^-1 counted as 60): 475.5 J/(mol K)
Rotational constants (GHz): 1.157, 0.309, 0.276

31
C(=C/[C@@H]1C[C@H]2OCCC[C@H]12)/c1cncnn1
C 1.626 -1.233 1.206
C 0.466 -1.738 0.753
C -0.878 -1.088 0.780
C -1.982 -1.922 0.044
C -1.571 -1.147 -1.207
O -2.417 -0.774 -2.260
C -1.643 0.110 -3.076
C -1.038 1.305 -2.324
C -0.196 0.916 -1.091
C -1.111 -0.007 -0.327
C 1.846 0.066 1.834
C 3.145 0.446 2.217
N 3.390 1.613 2.777
C 2.304 2.381 2.946
N 1.056 2.076 2.615
N 0.820 0.894 2.047
H 2.517 -1.840 1.104
H 0.519 -2.729 0.313
H -1.116 -0.745 1.783
H -1.888 -3.007 0.037
H -2.971 -1.631 0.390
H -0.678 -1.636 -1.628
H -2.311 0.461 -3.859
H -0.836 -0.468 -3.546
H -0.441 1.874 -3.039
H -1.852 1.954 -1.995
H 0.100 1.805 -0.534
H 0.712 0.388 -1.397
H -2.000 0.547 -0.016
H 3.984 -0.222 2.057
H 2.446 3.351 3.399